Computed enthalpies of isomers of C13H13NO (isolated molecules, 298.15 K, machine-learned potential, ±0.03 eV)

isomer: enthalpy above the lowest of these (eV)
- Cc1ccc(C(N)=O)c2c(C)cccc12: 0.000
- O[C@@H](Nc1ccccc1)c1ccccc1: 0.969
- OCc1cccn1/C=C/c1ccccc1: 1.825
- COc1c[nH]c(/C=C/c2ccccc2)c1: 2.030